Computed isomers (gas phase, 298.15 K, ±0.016 eV)

C6H9F3O

isomer	enthalpy above the lowest of these (eV)
CCC[C@H](C=O)C(F)(F)F	0.048
FC(F)(F)[C@H]1CCCCO1	0.000

C15H20O2

isomer	enthalpy above the lowest of these (eV)
C=C[C@H](Cc1ccccc1)OC/C=C/CCO	0.000
C=C[C@H](Cc1ccccc1)OC/C=C\CCO	0.125